**Geometry, calculated (gas phase, Å, at the energy minimum)**

32
C9H13FN4O4S
N 0.2409 -1.8551 -3.9547
H 1.1842 -2.3028 0.2312
H 0.8245 -1.9195 -4.7747
C -1.5325 1.8752 1.9042
H -1.9552 2.1624 0.9501
C -2.5218 -0.0395 -0.1265
H -2.9885 2.6574 3.2656
H -0.6927 -2.2178 -4.0686
O 2.3942 -2.4759 -2.9441
H 1.4259 -0.5634 1.8524
H -0.8297 1.0171 -0.7827
H 1.0946 -0.1479 -1.9366
C -0.7452 0.8029 2.0059
N -0.3926 -0.1031 0.9762
N -0.6950 -0.9972 -1.2433
N -3.6679 -0.1423 -0.0281
C 1.4501 -1.3144 -0.1474
F 2.8201 -1.2502 -0.2880
H -1.6618 3.7548 2.9225
C -1.0623 0.0537 -0.3173
H -0.3083 0.5343 2.9614
C 1.7321 1.0743 0.5225
S 1.0089 -2.4031 -2.6275
O 0.3013 -3.5185 -2.0769
O 1.4590 1.7335 -0.4488
C 0.7380 -1.0635 -1.4673
O 2.6395 1.4373 1.4346
C 1.0571 -0.2489 0.8771
H 3.0157 2.2778 1.1394
C -1.9142 2.7073 3.0863
H -1.0148 -1.8923 -0.8832
H -1.4040 2.3675 3.9861

Structure: C/C=C/N1[C@H](C#N)N[C@H](S(N)(=O)=O)[C@@H](F)[C@H]1C(=O)O